Reaction enthalpies from bond strengths (computed, isolated molecules, 298.15 K, bond dissociation enthalpies in kJ/mol, ±3 kJ/mol):

CC(C)(C)CC(O)(C#N)CC(=O)O + CCl -> CC(C)(C)C + N#CC(O)(CCl)CC(=O)O: ΔH -9 kJ/mol
  broken: C-C in CC(C)(C)CC(O)(C#N)CC(=O)O 362, C-Cl in CCl 350
  formed: C-C in CC(C)(C)C 366, C-Cl in N#CC(O)(CCl)CC(=O)O 355